# Enthalpies of homolysis of CC#CC#[N+][O-] (computed, gas phase, 298.15 K, ±0.4 kcal/mol)

bond	radicals formed	enthalpy of homolysis (kcal/mol)
C-C	[C]#CC + [C]#[N+][O-]	132.7
C-C	methyl radical, [CH3] + [C]#CC#[N+][O-]	124.3
C-H	[CH2]C#CC#[N+][O-] + hydrogen atom, [H]	88.3